## Enthalpies of isomers (calculated, isolated molecules, 298.15 K, ±0.011 eV)

### C10H20N2O2S

| isomer | ΔH relative to the lowest isomer listed (eV) |
| --- | --- |
| CN(C)[C@@H]1C[C@H]2CCCC[C@]21S(N)(=O)=O | 0.138 |
| CN(C)[C@@H]1C[C@@H]2CCCC[C@]21S(N)(=O)=O | 0.569 |
| CN(C)[C@@H]1C[C@H]2CCCC[C@@]21S(N)(=O)=O | 0.649 |
| CN(C)[C@@H]1C[C@@H]2CCCC[C@@]21S(N)(=O)=O | 0.000 |

### C11H13NO

| isomer | ΔH relative to the lowest isomer listed (eV) |
| --- | --- |
| CC(=O)N/C=C/c1ccc(C)cc1 | 0.000 |
| CC(=O)N/C=C\c1ccc(C)cc1 | 0.002 |

### C11H10F3NS

| isomer | ΔH relative to the lowest isomer listed (eV) |
| --- | --- |
| CS/N=C/C=C\c1ccc(C(F)(F)F)cc1 | 0.126 |
| CS/N=C\C=C/c1ccc(C(F)(F)F)cc1 | 0.163 |
| CS/N=C\C=C\c1ccc(C(F)(F)F)cc1 | 0.044 |
| CS/N=C/C=C/c1ccc(C(F)(F)F)cc1 | 0.000 |